**Computed torsional profiles (isolated molecules, the rest relaxed at each angle, atoms numbered as in the SMILES, hydrogens last, ±0.4 kJ/mol)**

FCC1=NNCC1

F1-C2-C3-N4 angle (degrees),relative energy (kJ/mol)
-120,0
-60,16
0,14
60,16
120,0
180,9

CP(C)/C=C/[S@@](C)=O

C1-P2-C4-C5 angle (degrees),relative energy (kJ/mol)
-120,2
-60,5
0,3
60,14
120,0
180,6

CC(=O)[C@@H]1CC(=O)NC1=O

C1-C2-C4-C5 angle (degrees),relative energy (kJ/mol)
-120,11
-60,21
0,27
60,14
120,13
180,1